A relaxed molecule, calculated positions (bohr). Atoms in no particular order

atom,x (bohr),y (bohr),z (bohr)
C1,-0.317,-0.835,1.519
C2,-2.604,-4.477,-0.407
H3,-4.330,-1.413,1.536
H4,0.960,-6.079,-1.199
O5,-4.003,-6.027,0.517
C6,0.831,7.031,2.982
H7,-1.387,-6.729,-3.516
C8,0.030,1.922,1.993
H9,3.939,-4.294,-3.932
C10,-1.802,3.702,1.341
C11,2.268,2.717,3.144
H12,2.884,-1.986,-6.138
H13,-2.829,7.622,1.335
H14,3.662,1.310,3.638
H15,4.402,5.869,4.519
C16,-0.600,-5.264,-2.286
O17,0.210,-3.146,-3.671
C18,2.667,5.261,3.633
O19,1.277,-2.354,2.164
C20,-1.403,6.250,1.840
C21,2.368,-3.700,-5.136
H22,-3.545,3.116,0.456
C23,-2.740,-1.704,0.261
H24,1.971,-5.198,-6.504
H25,-3.045,-0.606,-1.455
H26,1.139,9.012,3.365

Bonds of each atom but hydrogen, with their lengths:
C1: C8 2.819, O19 2.294, C23 2.865
C2: O5 2.283, C16 2.858, C23 2.856
O5: C2 2.283
C6: C18 2.632, C20 2.628, H26 2.041
C8: C1 2.819, C10 2.636, C11 2.639
C10: C8 2.636, C20 2.627, H22 2.041
C11: C8 2.639, H14 2.041, C18 2.621
C16: C2 2.858, H4 2.069, H7 2.068, O17 2.657
O17: C16 2.657, C21 2.666
C18: C6 2.632, C11 2.621, H15 2.041
O19: C1 2.294
C20: C6 2.628, C10 2.627, H13 2.042
C21: H9 2.067, H12 2.051, O17 2.666, H24 2.067
C23: C1 2.865, C2 2.856, H3 2.059, H25 2.060

Double bonds: C1=O19, C2=O5
Aromatic bonds: C6:C18, C6:C20, C8:C10, C8:C11, C10:C20, C11:C18

SMILES: COCC(=O)CC(=O)c1ccccc1

Atoms in the order of the SMILES: C21, O17, C16, C2, O5, C23, C1, O19, C8, C11, C18, C6, C20, C10